Distorted molecules: calculated positions (bohr) and forces (hartree/bohr, ±0.00018); atoms in the order of the SMILES, hydrogens last

CC(C)(C)[C@H]1C(=O)NC(=O)[C@@H]1F:

Energy above the relaxed shape: 0.0167 hartree

24
positions, forces
C 2.348 1.088 -2.329 0.0078 0.0152 0.0461
C 0.663 -1.037 -1.411 -0.0280 0.0082 0.0356
C -1.444 -1.503 -3.276 0.0003 -0.0163 -0.0178
C 2.116 -3.416 -1.004 0.0149 -0.0266 0.0072
C -0.709 -0.369 1.278 0.0075 0.0067 -0.0540
C 1.110 0.472 3.294 -0.0391 0.0347 -0.0049
O 3.146 -0.268 3.808 0.0343 -0.0186 0.0107
N -0.038 2.569 4.475 0.0008 -0.0039 -0.0007
C -2.359 3.229 3.473 -0.0359 0.0318 0.0265
O -3.873 4.710 4.469 0.0326 -0.0299 -0.0236
C -2.730 1.770 0.980 0.0278 -0.0171 0.0404
F -5.104 0.810 0.823 -0.0039 0.0035 -0.0043
H 3.145 0.665 -4.113 0.0105 -0.0051 -0.0171
H 1.302 2.851 -2.480 -0.0030 0.0017 -0.0043
H 3.872 1.493 -0.876 -0.0127 -0.0079 -0.0205
H -0.628 -2.055 -5.111 -0.0006 0.0015 0.0049
H -2.678 -3.073 -2.720 0.0022 0.0045 0.0025
H -2.602 0.124 -3.655 -0.0052 0.0082 0.0013
H 2.914 -3.980 -2.822 0.0052 -0.0018 0.0019
H 0.946 -5.058 -0.362 0.0043 0.0163 -0.0044
H 3.635 -3.167 0.414 -0.0071 -0.0014 -0.0110
H -1.647 -2.090 1.847 -0.0046 -0.0042 0.0044
H 0.687 3.366 6.071 -0.0050 -0.0024 -0.0083
H -2.301 3.042 -0.545 -0.0030 0.0029 -0.0106

Bond to hydrogen, length, relaxed length, force on H away from its neighbour:
C1–H13 1.999 2.060 0.0205
C1–H14 2.056 2.062 0.0033
C1–H15 2.144 2.059 -0.0244
C3–H16 2.083 2.062 -0.0049
C3–H17 2.073 2.061 -0.0040
C3–H18 2.033 2.060 0.0093
C4–H19 2.064 2.062 0.0008
C4–H20 2.116 2.063 -0.0164
C4–H21 2.093 2.054 -0.0128
C5–H22 2.041 2.068 0.0069
N8–H23 1.926 1.905 -0.0098
C11–H24 2.032 2.062 0.0091

N#Cc1ccc([C@@H]2CC[C@@H]([SiH3])CC2)cc1:

Energy above the relaxed shape: 0.0189 hartree

32
positions, forces
N 0.859 10.584 -7.628 -0.0027 -0.0323 0.0234
C 0.754 8.839 -6.251 0.0033 0.0171 -0.0072
C 0.684 6.740 -4.420 -0.0117 0.0073 -0.0479
C 1.599 7.095 -2.037 -0.0092 -0.0483 0.0116
C 1.496 4.972 -0.402 -0.0017 0.0170 -0.0056
C 0.443 2.692 -1.151 0.0042 -0.0034 0.0048
C 0.392 0.477 0.648 -0.0104 0.0196 0.0288
C 1.950 -1.721 -0.237 0.0119 -0.0115 -0.0172
C 1.952 -3.901 1.612 -0.0308 -0.0127 -0.0127
C -0.814 -4.753 2.124 0.0115 -0.0015 0.0251
Si -0.929 -7.512 4.463 -0.0002 0.0098 -0.0172
C -2.395 -2.514 3.086 0.0170 -0.0066 -0.0052
C -2.358 -0.312 1.274 0.0175 -0.0368 -0.0510
C -0.512 2.432 -3.622 0.0205 0.0154 0.0208
C -0.331 4.381 -5.277 0.0007 0.0346 -0.0049
H 2.393 8.803 -1.456 0.0098 0.0243 0.0077
H 2.209 5.213 1.494 0.0010 -0.0036 0.0021
H 1.234 1.094 2.495 -0.0043 -0.0001 -0.0135
H 1.190 -2.453 -2.020 0.0008 0.0031 -0.0015
H 3.900 -1.113 -0.623 -0.0050 0.0005 0.0004
H 2.761 -3.307 3.336 0.0135 0.0049 0.0227
H 2.963 -5.540 0.890 0.0065 0.0029 -0.0013
H -1.596 -5.439 0.387 -0.0070 -0.0032 -0.0147
H 0.139 -6.610 6.836 0.0025 0.0002 0.0079
H 0.616 -9.643 3.478 -0.0028 0.0013 0.0022
H -3.588 -8.292 4.843 0.0017 -0.0014 0.0007
H -1.712 -1.946 4.940 0.0046 0.0038 0.0030
H -4.290 -3.072 3.379 -0.0240 -0.0088 0.0030
H -3.196 -0.973 -0.651 0.0070 0.0108 0.0321
H -3.480 1.152 1.987 -0.0134 0.0278 0.0069
H -1.179 0.698 -4.245 -0.0148 -0.0301 -0.0087
H -1.051 4.253 -7.200 0.0038 -0.0001 0.0052

Bond to hydrogen, length, relaxed length, force on H away from its neighbour:
C4–H16 1.971 2.042 0.0273
C5–H17 2.040 2.046 0.0019
C7–H18 2.122 2.071 -0.0135
C8–H19 2.072 2.068 -0.0001
C8–H20 2.079 2.063 -0.0046
C9–H21 1.995 2.069 0.0266
C9–H22 2.057 2.064 0.0013
C10–H23 2.025 2.074 0.0164
Si11–H24 2.754 2.796 0.0078
Si11–H25 2.810 2.793 -0.0033
Si11–H26 2.797 2.794 -0.0011
C12–H27 2.056 2.071 0.0053
C12–H28 1.997 2.064 0.0257
C13–H29 2.201 2.068 -0.0340
C13–H30 1.978 2.062 0.0307
C14–H31 1.960 2.045 0.0344
C15–H32 2.057 2.040 -0.0062

C#CC[C@H]1C[C@@H]1/C=C/CF:

Energy above the relaxed shape: 0.0199 hartree

21
positions, forces
C -0.558 -6.073 -4.561 0.0590 0.0929 0.0120
C 0.713 -4.081 -4.327 -0.0647 -0.0977 -0.0142
C 2.042 -1.785 -4.160 0.0464 0.0474 0.0132
C 1.022 0.132 -2.230 -0.0554 -0.0643 -0.0031
C -1.844 0.315 -1.861 -0.0009 0.0024 0.0040
C -0.221 -0.799 0.192 0.0043 -0.0276 0.0019
C 0.386 0.580 2.577 -0.0206 -0.0097 -0.0179
C -0.926 2.504 3.495 -0.0139 0.0146 -0.0213
C -0.280 3.799 5.851 -0.0089 0.0067 0.0283
F 0.390 6.329 5.463 -0.0011 -0.0032 -0.0043
H -1.514 -7.773 -4.628 -0.0126 -0.0216 -0.0019
H 4.065 -2.154 -3.580 -0.0183 -0.0002 -0.0078
H 2.176 -0.783 -5.984 -0.0028 -0.0086 0.0032
H 1.950 1.783 -1.977 0.0324 0.0478 0.0001
H -2.634 2.194 -1.477 0.0033 -0.0104 -0.0062
H -3.086 -1.030 -2.875 0.0120 0.0125 0.0063
H -0.357 -2.946 0.375 0.0038 0.0329 -0.0021
H 1.892 -0.145 3.658 0.0197 -0.0084 0.0110
H -2.502 3.266 2.368 0.0062 -0.0036 0.0093
H -1.934 3.864 7.187 0.0166 -0.0029 -0.0115
H 1.343 2.888 6.756 -0.0044 0.0011 0.0008

Bond to hydrogen, length, relaxed length, force on H away from its neighbour:
C1–H11 1.952 2.005 0.0251
C3–H12 2.137 2.062 -0.0194
C3–H13 2.085 2.064 -0.0071
C4–H14 1.911 2.045 0.0571
C5–H15 2.074 2.040 -0.0118
C5–H16 2.093 2.042 -0.0182
C6–H17 2.159 2.048 -0.0331
C7–H18 1.991 2.054 0.0239
C8–H19 2.082 2.048 -0.0110
C9–H20 2.127 2.059 -0.0202
C9–H21 2.070 2.057 -0.0036

C#C/C=C(/F)C1CC1:

Energy above the relaxed shape: 0.3350 hartree

15
positions, forces
C 3.904 3.780 -0.782 -0.0962 -0.3341 0.3341
C 2.901 2.054 1.316 0.1395 0.3210 -0.3191
C 2.203 0.321 2.594 -0.0898 -0.2322 0.1994
C 0.181 -1.477 2.506 -0.0069 0.0900 -0.1451
F -0.418 -3.087 4.080 0.0026 -0.0585 0.0882
C -1.860 -1.779 0.248 0.1581 0.1497 -0.0373
C -0.771 -1.504 -2.645 -0.0028 0.1349 0.2311
C -2.643 0.709 -1.148 -0.0809 -0.2123 -0.0542
H 4.052 4.983 -1.905 0.0212 0.1974 -0.1712
H 3.187 0.035 4.482 -0.0055 0.0030 -0.0161
H -2.950 -3.088 0.833 -0.0864 -0.0901 0.0225
H -1.818 -2.407 -3.575 -0.1355 -0.1327 -0.1569
H 0.854 -0.661 -2.914 0.0842 0.0245 -0.0170
H -4.754 0.453 -1.712 0.0432 0.0171 0.0067
H -1.957 2.291 -0.702 0.0553 0.1222 0.0351

Bond to hydrogen, length, relaxed length, force on H away from its neighbour:
C1–H9 1.652 2.006 0.2620
C3–H10 2.148 2.042 -0.0171
C6–H11 1.801 2.039 0.1251
C7–H12 1.666 2.038 0.2446
C7–H13 1.850 2.038 0.0876
C8–H14 2.200 2.037 -0.0452
C8–H15 1.781 2.038 0.1386